Conformers (computed, isolated molecules, atoms numbered as in the SMILES, hydrogens last, ±0.1 kcal/mol)

CSc1cc[nH]c1/N=C\c1cnccc1S(C)(=O)=O

conformer	shape	relative energy (kcal/mol)
1	C1-S2-C3-C4 -64°; N6-C7-N8-C9 -143°; N8-C9-C10-C11 42°; C14-C15-S16-C17 -114°	0.00
2	C1-S2-C3-C4 109°; N6-C7-N8-C9 136°; N8-C9-C10-C11 -48°; C14-C15-S16-C17 62°	1.78
3	C1-S2-C3-C4 -107°; N6-C7-N8-C9 -141°; N8-C9-C10-C11 45°; C14-C15-S16-C17 97°	1.93
4	C1-S2-C3-C4 -65°; N6-C7-N8-C9 138°; N8-C9-C10-C11 -46°; C14-C15-S16-C17 -84°	3.55

C=C[C@H]1[C@@H](B(O)O)CC[C@H](Cl)N1C(=O)OC

conformer	shape	relative energy (kcal/mol)
1	C1-C2-C3-C4 89°; C3-C4-B5-O6 -151°; C4-B5-O6-H22 -177°; C4-B5-O7-H23 -1°; C10-N12-C13-O14 -144°	0.00
2	C1-C2-C3-C4 125°; C3-C4-B5-O6 -59°; C4-B5-O6-H22 0°; C4-B5-O7-H23 180°; C10-N12-C13-O14 -174°	0.06
3	C1-C2-C3-C4 119°; C3-C4-B5-O6 -46°; C4-B5-O6-H22 -179°; C4-B5-O7-H23 -2°; C10-N12-C13-O14 -175°	0.36
4	C1-C2-C3-C4 94°; C3-C4-B5-O6 33°; C4-B5-O6-H22 0°; C4-B5-O7-H23 -176°; C10-N12-C13-O14 32°	0.39
5	C1-C2-C3-C4 97°; C3-C4-B5-O6 28°; C4-B5-O6-H22 178°; C4-B5-O7-H23 5°; C10-N12-C13-O14 19°	2.95

CS(=O)(=O)[C@H]1CC[C@H](CCO)C1

conformer	shape	relative energy (kcal/mol)
1	C1-S2-C5-C6 61°; C7-C8-C9-C10 180°; C8-C9-C10-O11 -64°; C9-C10-O11-H26 71°	0.00
2	C1-S2-C5-C6 170°; C7-C8-C9-C10 -179°; C8-C9-C10-O11 -61°; C9-C10-O11-H26 65°	0.17
3	C1-S2-C5-C6 62°; C7-C8-C9-C10 179°; C8-C9-C10-O11 -179°; C9-C10-O11-H26 -180°	0.26
4	C1-S2-C5-C6 60°; C7-C8-C9-C10 179°; C8-C9-C10-O11 -62°; C9-C10-O11-H26 175°	0.34
5	C1-S2-C5-C6 61°; C7-C8-C9-C10 70°; C8-C9-C10-O11 -69°; C9-C10-O11-H26 -177°	0.36